# Calculated reaction enthalpies from bond strengths (isolated molecules, 298.15 K, bond dissociation enthalpies in kcal/mol, ±0.5 kcal/mol)

CC(C)(CCl)C(N)=O + water, O → CC(C)(C(N)=O)C(O)Cl + hydrogen, [H][H]: ΔH 12.8 kcal/mol
  broken: C-H in CC(C)(CCl)C(N)=O 97.8, O-H in water, O 118.6
  formed: C-O in CC(C)(C(N)=O)C(O)Cl 99.5, H-H in hydrogen, [H][H] 104.1

CC(C)(CF)C(N)=O + hydrogen sulfide, S → CC(C)(CS)C(N)=O + hydrogen fluoride, F: ΔH -7.6 kcal/mol
  broken: C-F in CC(C)(CF)C(N)=O 113.4, S-H in hydrogen sulfide, S 90.9
  formed: C-S in CC(C)(CS)C(N)=O 75.6, F-H in hydrogen fluoride, F 136.3

CC(C)(CF)[N+](=O)[O-] + chlorine, ClCl → CC(CF)(CCl)[N+](=O)[O-] + hydrogen chloride, Cl: ΔH -26.1 kcal/mol
  broken: C-H in CC(C)(CF)[N+](=O)[O-] 102.9, Cl-Cl in chlorine, ClCl 57.8
  formed: C-Cl in CC(CF)(CCl)[N+](=O)[O-] 83.8, H-Cl in hydrogen chloride, Cl 103.0